Enthalpies of isomers (calculated, gas phase, 298.15 K)

C16H16ClN (±1.2 kJ/mol):

| isomer | enthalpy above the lowest of these (kJ/mol) |
| --- | --- |
| Nc1ccc([C@H]2CC[C@@H]2c2ccc(Cl)cc2)cc1 | 0 |
| Nc1ccc([C@H]2CC[C@H]2c2ccc(Cl)cc2)cc1 | 6 |

C5H8O3S (±1.7 kJ/mol):

| isomer | enthalpy above the lowest of these (kJ/mol) |
| --- | --- |
| CS[C@H]1C[C@@H](O)OC1=O | 0 |
| CO[C@H]1C[C@H](S)C(=O)O1 | 39 |
| CO[C@H]1C[C@H](S)OC1=O | 73 |
| CS(=O)(=O)[C@H]1CCC1=O | 136 |

C7H8N2O (±0.8 kJ/mol):

| isomer | enthalpy above the lowest of these (kJ/mol) |
| --- | --- |
| C=C/C=C(\C#N)C(=O)CN | 0 |
| C=C/C=C(/C#N)C(=O)CN | 11 |

C8H10N2O3S (±3 kJ/mol):

| isomer | enthalpy above the lowest of these (kJ/mol) |
| --- | --- |
| CC(=O)N[C@H](Nc1cccs1)C(=O)O | 0 |
| CC(=O)Nc1cccc(S(N)(=O)=O)c1 | 31 |
| CNS(=O)(=O)c1cccc(C(N)=O)c1 | 42 |
| COC(=O)c1nc(CO)cc(SC)n1 | 82 |

C10H16FN6O5P (±1.4 kJ/mol):

| isomer | enthalpy above the lowest of these (kJ/mol) |
| --- | --- |
| CP(C)[C@]1(F)CO[C@@H](C(N)=O)[C@@](OCc2nnn[nH]2)([N+](=O)[O-])C1 | 0 |
| CP(C)[C@]1(F)CO[C@@H](C(N)=O)[C@](OCc2nnn[nH]2)([N+](=O)[O-])C1 | 2 |
| CP(C)[C@]1(F)CO[C@H](C(N)=O)[C@@](OCc2nnn[nH]2)([N+](=O)[O-])C1 | 3 |
| CP(C)[C@]1(F)CO[C@H](C(N)=O)[C@](OCc2nnn[nH]2)([N+](=O)[O-])C1 | 9 |

C11H16N2O3 (±3 kJ/mol):

| isomer | enthalpy above the lowest of these (kJ/mol) |
| --- | --- |
| CC(=O)N[C@H](O)[C@@H](O)Cc1ccc(N)cc1 | 0 |
| COc1ccc([C@](N)(O)CNC(C)=O)cc1 | 48 |
| CCc1nc(C(=O)O[C@H]2CCC[C@@H]2N)co1 | 75 |
| COC(Cc1ccncc1)(NC(C)=O)OC | 105 |
| COc1ccc(N[C@H](C(=O)O)N(C)C)cc1 | 131 |
| C=C[C@H]1[C@@H]2CC[C@H](C(=O)NC(=O)OC)N[C@H]12 | 170 |
| N#C[C@H]1CC[C@H](C(=O)O[C@@H]2CC[C@H]2NO)C1 | 281 |
| COCC[C@H](CN)c1ccc([N+](=O)[O-])cc1 | 393 |

C9H12BNO3 (±3 kJ/mol):

| isomer | enthalpy above the lowest of these (kJ/mol) |
| --- | --- |
| O=C(CB(O)O)NCc1ccccc1 | 0 |
| Nc1ccc(CC(=O)CB(O)O)cc1 | 36 |
| Nc1ccc(C[C@H](C=O)B(O)O)cc1 | 75 |
| O=CC[C@H](CB(O)O)c1ccncc1 | 107 |
| O=CC[C@H](Cc1ccncc1)B(O)O | 109 |
| Nc1ccc([C@H](O)/C=C\B(O)O)cc1 | 117 |
| Cc1ccc(C/C(=N\O)B(O)O)cc1 | 194 |
| O=N[C@H](CCc1ccccc1)B(O)O | 279 |

C10H18NPSi (±2 kJ/mol):

| isomer | enthalpy above the lowest of these (kJ/mol) |
| --- | --- |
| C[Si](C)(C)C[P@H]c1ccc(N)cc1 | 0 |
| CP(C)c1ncccc1[Si](C)(C)C | 10 |
| CP(C)c1cnccc1[Si](C)(C)C | 16 |